Calculated positions (Å) and forces (eV/Å, ±0.009), distorted molecules. Atoms in the order of the SMILES, hydrogens last

OC[C@H](O)c1ccccc1

Energy above the relaxed shape: 6.281 eV

atom	x (Å)	y (Å)	z (Å)	Fx (eV/Å)	Fy (eV/Å)	Fz (eV/Å)
O1	3.491	0.424	0.627	0.528	-3.150	-3.722
C2	2.119	0.636	0.158	3.197	0.664	16.517
C3	1.409	-0.487	0.383	-7.230	-7.094	-2.249
O4	1.851	-1.366	-0.633	-0.866	-5.367	-2.794
C5	-0.102	-0.274	0.037	-3.037	2.472	1.312
C6	-1.103	-0.066	1.258	9.417	-2.759	-2.377
C7	-2.309	0.200	0.935	-5.980	1.193	0.201
C8	-2.760	0.437	-0.427	-4.190	1.687	3.563
C9	-1.901	0.604	-1.445	0.475	-2.706	1.027
C10	-0.623	0.041	-1.266	2.282	-0.041	2.808
H11	3.688	-0.345	-0.080	0.371	2.251	2.581
H12	2.179	1.113	-0.594	-0.488	5.991	-10.068
H13	1.780	1.234	1.229	0.292	-0.272	-3.345
H14	1.349	-1.144	1.272	0.993	1.582	0.525
H15	1.225	-2.313	-0.862	2.535	4.540	1.566
H16	-0.500	-0.386	2.163	-1.864	0.857	-0.479
H17	-3.033	0.260	1.789	0.265	-0.050	-1.173
H18	-3.994	0.676	-0.463	3.693	-0.700	-0.384
H19	-2.377	0.499	-2.342	-0.577	0.808	-2.807
H20	0.071	-0.104	-2.063	0.185	0.093	-0.704

Bond to hydrogen, length, relaxed length, force on H away from its neighbour:
O1–H11 1.063 0.961 -3.276
C2–H12 0.893 1.095 11.652
C2–H13 1.273 1.088 -3.021
C3–H14 1.107 1.094 -0.571
O4–H15 1.158 0.959 -5.393
C6–H16 1.134 1.083 -1.616
C7–H17 1.121 1.080 -1.067
C8–H18 1.257 1.080 -3.746
C9–H19 1.021 1.081 2.652
C10–H20 1.067 1.081 0.634

C=C(C)/C(=C/C1CC1)C1CC1

Energy above the relaxed shape: 0.596 eV

atom	x (Å)	y (Å)	z (Å)	Fx (eV/Å)	Fy (eV/Å)	Fz (eV/Å)
C1	0.872	-1.165	2.402	-3.463	1.909	-1.805
C2	-0.312	-0.532	1.798	6.744	-3.307	3.458
C3	-1.493	-0.435	2.610	-1.873	0.489	0.218
C4	-0.192	-0.077	0.462	-0.903	0.741	-1.540
C5	0.815	0.695	0.025	0.143	0.017	0.001
C6	0.940	1.284	-1.316	0.016	-0.121	-0.039
C7	1.640	2.616	-1.452	0.010	-0.009	0.046
C8	2.316	1.373	-1.938	-0.008	0.011	-0.025
C9	-1.363	-0.433	-0.400	-0.069	0.054	-0.396
C10	-1.780	-1.875	-0.497	0.052	-0.009	0.023
C11	-1.148	-1.198	-1.678	-0.026	0.020	0.001
H12	1.782	-1.302	1.836	-0.092	0.028	-0.099
H13	0.855	-1.511	3.427	-0.128	0.053	-0.014
H14	-1.411	-0.850	3.612	0.252	-0.034	-0.146
H15	-2.308	-0.941	2.091	-0.306	0.042	0.136
H16	-1.766	0.618	2.689	-0.283	0.047	0.136
H17	1.613	0.934	0.722	-0.034	0.062	0.059
H18	0.121	1.105	-1.996	0.014	0.001	0.008
H19	1.258	3.310	-2.184	-0.009	-0.007	-0.001
H20	2.010	3.068	-0.543	-0.001	0.000	-0.009
H21	3.141	0.986	-1.359	0.004	0.002	0.006
H22	2.392	1.218	-3.003	0.006	-0.003	-0.001
H23	-2.172	0.288	-0.415	-0.009	0.004	-0.003
H24	-2.835	-2.100	-0.542	-0.016	0.000	-0.003
H25	-1.179	-2.591	0.046	-0.017	0.014	-0.010
H26	-0.130	-1.466	-1.923	-0.004	0.002	0.011
H27	-1.775	-0.962	-2.525	-0.001	-0.003	-0.011

Bond to hydrogen, length, relaxed length, force on H away from its neighbour:
C1–H12 1.080 1.080 -0.029
C1–H13 1.082 1.082 -0.028
C3–H14 1.088 1.088 -0.103
C3–H15 1.091 1.091 0.144
C3–H16 1.091 1.091 0.126
C5–H17 1.086 1.086 0.027
C6–H18 1.079 1.079 -0.016
C7–H19 1.079 1.079 -0.001
C7–H20 1.081 1.081 -0.008
C8–H21 1.080 1.080 0.006
C8–H22 1.079 1.079 0.002
C9–H23 1.084 1.084 0.009
C10–H24 1.080 1.080 0.016
C10–H25 1.081 1.081 -0.024
C11–H26 1.081 1.081 -0.007
C11–H27 1.080 1.080 0.009

O=C(CS)C(=O)Cc1ccc(C(F)(F)F)cc1

Energy above the relaxed shape: 11.212 eV

atom	x (Å)	y (Å)	z (Å)	Fx (eV/Å)	Fy (eV/Å)	Fz (eV/Å)
O1	-2.462	0.674	2.005	7.134	-1.020	2.105
C2	-1.110	0.504	2.410	-9.369	4.832	-6.195
C3	-0.746	-0.344	3.358	0.882	-6.706	8.853
S4	0.352	-1.599	2.641	-5.400	-5.061	0.303
C5	-0.141	1.471	1.815	0.799	0.689	3.975
O6	0.749	1.847	2.589	-0.660	-0.564	-1.308
C7	-0.437	2.069	0.548	-4.470	8.908	3.589
C8	-0.271	1.130	-0.353	6.489	-9.379	-12.257
C9	1.185	0.930	-0.977	-5.443	1.008	4.151
C10	1.556	-0.111	-1.775	4.232	0.804	-1.529
C11	0.607	-0.876	-2.250	-5.403	-4.332	-3.498
C12	0.973	-1.938	-3.379	-6.344	0.659	0.496
F13	1.031	-1.601	-4.682	-0.091	0.495	1.026
F14	2.011	-2.482	-3.037	5.064	-2.660	0.773
F15	-0.061	-2.992	-3.354	1.616	1.982	-0.092
C16	-0.979	-0.886	-1.862	17.543	4.996	2.942
C17	-1.223	0.071	-1.139	-3.889	12.251	10.731
H18	-0.192	-0.077	4.319	-0.327	0.996	-1.753
H19	-1.540	-0.988	4.000	0.910	1.574	-2.409
H20	1.219	-0.837	2.524	5.919	4.732	-0.834
H21	-1.668	2.447	0.551	3.181	-1.083	0.305
H22	0.155	3.105	0.522	-0.928	-2.427	-0.484
H23	1.897	1.445	-0.443	1.684	1.594	0.691
H24	2.744	-0.181	-2.188	-3.551	0.074	1.239
H25	-1.514	-1.358	-2.311	-10.734	-10.071	-8.999
H26	-2.217	0.553	-0.653	1.153	-2.289	-1.820

Bond to hydrogen, length, relaxed length, force on H away from its neighbour:
C3–H18 1.141 1.085 -1.402
C3–H19 1.207 1.087 -2.719
S4–H20 1.160 1.337 7.615
C7–H21 1.288 1.088 -3.358
C7–H22 1.193 1.087 -2.556
C9–H23 1.028 1.083 2.323
C10–H24 1.260 1.080 -3.759
C16–H25 0.843 1.080 17.245
C17–H26 1.207 1.081 -2.597

O=C(O)C[C@H](O)CC(=O)CCCl

Energy above the relaxed shape: 7.198 eV

atom	x (Å)	y (Å)	z (Å)	Fx (eV/Å)	Fy (eV/Å)	Fz (eV/Å)
O1	1.010	-0.342	3.263	4.880	-31.117	12.711
C2	0.881	0.592	2.925	-5.517	29.446	-13.620
O3	1.314	1.758	3.471	1.005	-0.249	2.863
C4	0.116	0.843	1.589	-1.705	4.348	3.330
C5	-0.607	-0.392	1.196	-4.861	4.778	-3.246
O6	0.217	-1.288	0.739	3.972	-5.781	4.706
C7	-1.472	-0.018	-0.267	-0.384	3.230	4.225
C8	-0.397	0.380	-1.377	-4.032	2.325	2.971
O9	-0.014	1.583	-1.467	-0.400	-4.392	-0.265
C10	-0.378	-0.832	-2.199	4.457	3.573	-4.986
C11	0.739	-0.320	-3.397	-1.171	-0.665	4.035
Cl12	0.974	-1.621	-4.474	0.558	-0.724	-1.044
H13	1.658	1.467	4.391	-0.509	0.979	-2.034
H14	0.821	1.375	0.946	-0.341	-0.717	-0.675
H15	-0.679	1.731	1.876	1.751	-2.132	-0.778
H16	-1.480	-0.702	1.861	1.475	0.218	-0.247
H17	0.553	-1.655	1.777	-0.441	0.837	-4.645
H18	-2.086	-0.908	-0.201	0.253	-0.477	-1.598
H19	-2.272	0.852	0.038	2.233	-1.642	-0.958
H20	-1.279	-0.951	-2.745	-1.023	-0.561	0.201
H21	0.148	-1.645	-1.811	-0.068	-1.403	1.056
H22	0.388	0.583	-3.841	-0.128	0.372	-0.552
H23	1.570	-0.099	-2.682	-0.001	-0.246	-1.450

Bond to hydrogen, length, relaxed length, force on H away from its neighbour:
O3–H13 1.024 0.967 -2.276
C4–H14 1.092 1.091 -0.172
C4–H15 1.226 1.090 -2.862
C5–H16 1.140 1.093 -1.332
O6–H17 1.151 0.964 -4.584
C7–H18 1.083 1.089 0.151
C7–H19 1.221 1.090 -2.873
C10–H20 1.060 1.094 0.829
C10–H21 1.043 1.091 1.452
C11–H22 1.066 1.084 0.587
C11–H23 1.118 1.084 -0.976

CO/N=C/C=C/c1ccc(C#N)cc1

Energy above the relaxed shape: 7.245 eV

atom	x (Å)	y (Å)	z (Å)	Fx (eV/Å)	Fy (eV/Å)	Fz (eV/Å)
C1	1.081	-5.289	1.750	2.725	1.647	2.216
O2	1.371	-3.784	2.084	-0.895	-6.705	-1.511
N3	0.733	-3.125	1.009	0.283	-4.930	1.547
C4	0.973	-2.015	1.398	-2.259	7.853	-4.330
C5	0.377	-1.041	0.502	-3.231	-5.114	-4.095
C6	0.449	0.205	0.545	3.038	9.120	4.126
C7	-0.099	1.422	-0.209	-2.626	-3.752	-1.994
C8	0.161	2.819	0.137	0.500	-2.615	-0.784
C9	-0.301	3.799	-0.662	-1.395	-1.926	-2.065
C10	-1.224	3.454	-1.884	8.037	20.486	6.743
C11	-1.876	4.471	-2.560	-0.930	6.498	-3.531
N12	-2.179	5.483	-3.151	0.800	-4.171	2.357
C13	-1.539	2.379	-1.973	-7.269	-27.185	-3.910
C14	-1.040	1.065	-1.295	2.891	7.779	2.911
H15	1.710	-5.743	2.502	-0.450	-0.366	0.784
H16	0.064	-5.591	1.813	-0.789	0.379	0.080
H17	1.588	-5.666	0.889	-0.112	0.725	-1.278
H18	1.614	-1.571	2.050	1.708	0.120	2.635
H19	-0.302	-1.440	-0.411	1.634	0.259	2.202
H20	1.140	0.553	1.527	-1.631	-0.421	-2.425
H21	0.916	2.971	0.911	-0.473	0.283	-0.115
H22	0.109	4.707	-0.444	0.294	2.752	-0.041
H23	-2.263	2.022	-2.781	0.700	0.947	1.000
H24	-1.373	0.127	-1.559	-0.550	-1.667	-0.519

Bond to hydrogen, length, relaxed length, force on H away from its neighbour:
C1–H15 1.080 1.086 0.438
C1–H16 1.063 1.088 0.652
C1–H17 1.068 1.089 0.721
C4–H18 1.016 1.088 2.820
C5–H19 1.206 1.082 -2.673
C6–H20 1.250 1.085 -2.924
C8–H21 1.092 1.082 -0.369
C9–H22 1.020 1.079 2.560
C13–H23 1.142 1.080 -1.447
C14–H24 1.030 1.080 1.829

C=CC[C@H]1C=CCC[C@H]1Cl

Energy above the relaxed shape: 0.418 eV

atom	x (Å)	y (Å)	z (Å)	Fx (eV/Å)	Fy (eV/Å)	Fz (eV/Å)
C1	-3.213	-0.063	-1.323	0.857	1.466	0.217
C2	-2.393	0.863	-0.723	-1.956	-2.429	-1.102
C3	-1.656	0.531	0.488	1.866	-0.071	1.652
C4	-0.086	0.585	0.280	-1.870	2.448	-1.161
C5	0.638	0.496	1.549	0.998	-0.399	1.042
C6	1.833	-0.128	1.636	-0.930	1.119	2.032
C7	2.538	-0.754	0.535	-0.252	-0.455	-1.841
C8	1.907	-0.366	-0.839	0.410	-0.082	0.988
C9	0.393	-0.362	-0.774	1.228	-1.356	1.454
Cl10	-0.136	-2.074	-0.388	-0.019	0.233	-0.079
H11	-3.768	0.167	-2.240	0.246	-0.054	0.420
H12	-3.327	-1.064	-0.909	0.095	0.286	-0.051
H13	-2.273	1.847	-1.114	-0.006	0.546	-0.392
H14	-1.847	1.279	1.282	-0.065	-0.318	-0.290
H15	-1.868	-0.467	0.914	-0.258	0.466	-0.384
H16	0.076	1.658	-0.166	-0.062	-1.614	0.587
H17	0.168	0.949	2.446	0.429	-0.353	-0.671
H18	2.315	-0.161	2.623	-0.213	-0.034	-0.378
H19	3.582	-0.485	0.517	0.402	0.186	0.091
H20	2.513	-1.840	0.658	-0.030	-0.035	-0.058
H21	2.304	-1.025	-1.596	-0.138	-0.156	-0.351
H22	2.202	0.653	-1.081	0.135	0.164	-0.066
H23	-0.035	-0.183	-1.700	-0.867	0.443	-1.659

Bond to hydrogen, length, relaxed length, force on H away from its neighbour:
C1–H11 1.096 1.080 -0.487
C1–H12 1.089 1.082 -0.292
C2–H13 1.066 1.086 0.647
C3–H14 1.107 1.093 -0.411
C3–H15 1.106 1.090 -0.519
C4–H16 1.173 1.098 -1.708
C5–H17 1.109 1.083 -0.868
C6–H18 1.099 1.084 -0.432
C7–H19 1.078 1.092 0.434
C7–H20 1.093 1.092 0.029
C8–H21 1.079 1.090 0.291
C8–H22 1.088 1.094 0.205
C9–H23 1.036 1.087 1.918

CC(=O)O[C@H](C=O)/C=C/CC(=O)O

Energy above the relaxed shape: 1.423 eV

atom	x (Å)	y (Å)	z (Å)	Fx (eV/Å)	Fy (eV/Å)	Fz (eV/Å)
C1	1.627	1.156	-3.852	-0.053	-0.038	0.024
C2	1.868	0.741	-2.435	0.133	-0.005	-0.021
O3	2.937	0.664	-1.890	-0.084	0.025	-0.019
O4	0.702	0.446	-1.812	-0.066	0.079	0.086
C5	0.855	-0.099	-0.508	0.205	-0.583	-0.596
C6	1.421	-1.511	-0.588	0.718	-3.732	-6.571
O7	1.568	-2.248	-1.819	-0.946	4.586	7.715
C8	-0.493	-0.151	0.135	-0.081	-0.073	0.023
C9	-0.724	0.287	1.371	0.016	0.003	0.009
C10	-2.054	0.193	2.043	-0.023	0.021	-0.029
C11	-1.961	-0.444	3.406	0.015	0.005	0.006
O12	-0.946	-0.759	3.966	0.002	0.001	-0.005
O13	-3.182	-0.610	3.949	0.010	-0.002	0.003
H14	2.534	1.580	-4.263	0.036	0.018	-0.010
H15	1.342	0.273	-4.424	0.004	0.005	0.017
H16	0.808	1.868	-3.904	0.005	-0.001	-0.001
H17	1.546	0.504	0.083	0.042	-0.038	0.011
H18	1.678	-1.946	0.392	0.028	-0.255	-0.641
H19	-1.280	-0.615	-0.449	0.020	-0.009	-0.012
H20	0.078	0.739	1.942	0.013	-0.004	0.013
H21	-2.768	-0.372	1.444	0.004	0.009	0.002
H22	-2.489	1.185	2.189	0.008	-0.007	0.003
H23	-3.041	-1.004	4.819	-0.008	-0.002	-0.007

Bond to hydrogen, length, relaxed length, force on H away from its neighbour:
C1–H14 1.082 1.082 0.041
C1–H15 1.090 1.090 -0.014
C1–H16 1.086 1.086 -0.004
C5–H17 1.091 1.091 0.012
C6–H18 1.103 1.103 -0.463
C8–H19 1.084 1.084 -0.004
C9–H20 1.083 1.083 0.015
C10–H21 1.090 1.090 -0.008
C10–H22 1.093 1.093 -0.009
O13–H23 0.965 0.965 -0.007